A relaxed molecule: computed positions (Å); atoms in the order of the SMILES, hydrogens last

atom x y z
C1 1.38 -1.21 -1.83
C2 1.09 -0.03 -0.96
O3 1.60 1.06 -1.15
C4 0.15 -0.24 0.21
C5 -1.26 -0.69 -0.16
O6 -1.61 -1.36 -1.09
O7 -2.12 -0.24 0.77
C8 -1.42 0.54 1.76
C9 -0.11 0.96 1.11
O10 -0.38 2.13 0.37
H11 1.83 -2.01 -1.23
H12 2.06 -0.93 -2.63
H13 0.45 -1.60 -2.23
H14 0.57 -1.06 0.81
H15 -1.26 -0.08 2.64
H16 -2.04 1.39 2.01
H17 0.68 1.12 1.84
H18 0.37 2.25 -0.23

Bonds of each atom but hydrogen, with their lengths:
C1: C2 1.49, H11 1.10, H12 1.09, H13 1.08
C2: C1 1.49, O3 1.22, C4 1.52
O3: C2 1.22
C4: C2 1.52, C5 1.53, C9 1.52, H14 1.10
C5: C4 1.53, O6 1.20, O7 1.34
O6: C5 1.20
O7: C5 1.34, C8 1.44
C8: O7 1.44, C9 1.52, H15 1.09, H16 1.08
C9: C4 1.52, C8 1.52, O10 1.41, H17 1.09
O10: C9 1.41, H18 0.97

Double bonds: C2=O3, C5=O6

SMILES: CC(=O)[C@@H]1C(=O)OC[C@@H]1O